Bonds broken and formed (calculated, gas phase, 298.15 K, bond dissociation enthalpies in kcal/mol, ±0.5 kcal/mol)

COC(=S)CC(C)=O + OO → O + CC(=O)CC(=S)OCO
Broken: H-C in COC(=S)CC(C)=O 99.6, O-O in OO 50.1
Formed: H-O in O 118.6, C-O in CC(=O)CC(=S)OCO 100.9
ΔH = 149.7 - 219.5 = -69.8 kcal/mol

CP(C)C=C(O)CC=O + OO → O=CCO + CP(C)C=C(O)O
Broken: C-C in CP(C)C=C(O)CC=O 95.3, O-O in OO 50.1
Formed: C-O in O=CCO 88.3, C-O in CP(C)C=C(O)O 115.7
ΔH = 145.4 - 204.0 = -58.6 kcal/mol